Calculated vibrations (gas phase, harmonic):

CN/C(=N\OC)c1cnncc1N, C7H11N5O:

Frequencies (harmonic, cm-1): 40, 72, 93, 106, 126, 135, 181, 203, 224, 297, 325, 338, 391, 419, 426, 470, 533, 546, 576, 584, 686, 709, 763, 791, 810, 892, 909, 934, 976, 1016, 1055, 1106, 1115, 1154, 1173, 1186, 1191, 1229, 1231, 1307, 1328, 1405, 1427, 1464, 1476, 1486, 1490, 1491, 1508, 1518, 1532, 1592, 1630, 1652, 1676, 3030, 3035, 3111, 3117, 3153, 3160, 3162, 3187, 3552, 3587, 3691
Zero-point energy: 121.2 kcal/mol
Entropy at 298.15 K (vibrations below 60 cm^-1 counted as 60): 471.1 J/(mol K)
Rotational constants (GHz): 1.337, 0.554, 0.427

C#CC(=O)/C(=C/C=C)c1ccc(OC)cc1, C14H12O2:

Frequencies (harmonic, cm-1): 36, 44, 57, 90, 100, 112, 164, 173, 194, 213, 262, 266, 276, 311, 361, 400, 420, 425, 470, 512, 541, 568, 634, 647, 653, 679, 690, 716, 742, 770, 818, 825, 848, 910, 934, 949, 959, 978, 980, 1031, 1032, 1081, 1130, 1173, 1183, 1186, 1200, 1213, 1270, 1288, 1321, 1328, 1338, 1398, 1447, 1460, 1480, 1507, 1518, 1556, 1614, 1628, 1662, 1672, 1694, 2150, 3024, 3093, 3149, 3159, 3162, 3182, 3187, 3201, 3207, 3223, 3246, 3457
Zero-point energy: 136.6 kcal/mol
Entropy at 298.15 K (vibrations below 60 cm^-1 counted as 60): 522.0 J/(mol K)
Rotational constants (GHz): 0.929, 0.292, 0.235

F/C=C/C=C\C=C/Cl, C6H6ClF:

Frequencies (harmonic, cm-1): 40, 95, 124, 165, 215, 280, 361, 487, 525, 550, 701, 729, 772, 805, 848, 924, 942, 1002, 1032, 1151, 1162, 1228, 1270, 1279, 1342, 1361, 1455, 1604, 1667, 1704, 3162, 3182, 3197, 3204, 3214, 3232
Zero-point energy: 64.3 kcal/mol
Entropy at 298.15 K (vibrations below 60 cm^-1 counted as 60): 384.9 J/(mol K)
Rotational constants (GHz): 8.950, 0.473, 0.450

COC(=O)[C@@H]1CC[C@@H](C#CS(C)(=O)=O)[C@]2(C(F)F)CCNC[C@H]2C1, C16H23F2NO4S:

Frequencies (harmonic, cm-1): 10, 23, 27, 32, 51, 68, 89, 100, 121, 123, 148, 157, 161, 173, 184, 190, 211, 231, 243, 271, 295, 316, 327, 333, 340, 354, 368, 398, 403, 421, 433, 459, 476, 493, 506, 525, 531, 550, 563, 617, 638, 667, 711, 734, 788, 790, 817, 837, 855, 894, 908, 933, 956, 966, 981, 982, 998, 1019, 1036, 1040, 1053, 1081, 1085, 1099, 1105, 1115, 1133, 1146, 1168, 1172, 1186, 1191, 1192, 1194, 1210, 1220, 1227, 1238, 1266, 1273, 1288, 1315, 1328, 1329, 1351, 1356, 1357, 1369, 1375, 1388, 1393, 1394, 1399, 1403, 1404, 1424, 1440, 1451, 1458, 1462, 1479, 1486, 1486, 1492, 1496, 1500, 1501, 1509, 1510, 1523, 1789, 2255, 2986, 2998, 3023, 3026, 3028, 3040, 3046, 3050, 3062, 3065, 3076, 3078, 3087, 3092, 3095, 3097, 3100, 3105, 3146, 3167, 3179, 3182, 3536
Zero-point energy: 243.3 kcal/mol
Entropy at 298.15 K (vibrations below 60 cm^-1 counted as 60): 685.3 J/(mol K)
Rotational constants (GHz): 0.349, 0.119, 0.102

N#C[C@@H](O)/C=C/c1ccc(C(F)(F)F)cc1, C11H8F3NO:

Frequencies (harmonic, cm-1): 1, 19, 41, 68, 100, 127, 131, 196, 220, 256, 266, 338, 350, 390, 401, 409, 428, 483, 514, 584, 587, 597, 621, 646, 697, 749, 778, 820, 850, 852, 870, 898, 976, 992, 1005, 1036, 1073, 1088, 1098, 1131, 1180, 1206, 1210, 1238, 1259, 1290, 1332, 1340, 1355, 1360, 1373, 1424, 1447, 1559, 1624, 1667, 1706, 2292, 3080, 3155, 3180, 3187, 3196, 3212, 3216, 3812
Zero-point energy: 106.6 kcal/mol
Entropy at 298.15 K (vibrations below 60 cm^-1 counted as 60): 510.5 J/(mol K)
Rotational constants (GHz): 1.678, 0.178, 0.167